Enthalpies of isomers (calculated, isolated molecules, 298.15 K)

**C6H11FN2O (±0.8 kJ/mol)**

isomer	ΔH relative to the lowest isomer listed (kJ/mol)
O/N=C\[C@H]1CC[C@H](F)CN1	0.6
O/N=C/[C@H]1CC[C@@H](F)CN1	1.9
O/N=C\[C@H]1CC[C@@H](F)CN1	0.9
O/N=C/[C@H]1CC[C@H](F)CN1	0.0

**C6H8N4O3 (±1 kJ/mol)**

isomer	ΔH relative to the lowest isomer listed (kJ/mol)
O=C(O)c1nc[nH]c1CN/C=N\O	4.8
O=C(O)c1nc[nH]c1CN/C=N/O	0.0

**C10H13NO4S (±3 kJ/mol)**

isomer	ΔH relative to the lowest isomer listed (kJ/mol)
CO[C@](O)(CSC)c1ccc([N+](=O)[O-])cc1	248.6
COc1ccc(/C(CS(C)(=O)=O)=N/O)cc1	181.0
CS(=O)(=O)CC(=O)C[C@H](O)c1ccncc1	25.2
CS(=O)(=O)[C@H](O)C(=O)Cc1ccc(N)cc1	0.0